Calculated bond dissociation enthalpies of CSc1nnns1 (gas phase, 298.15 K, machine-learned potential, ±0.4 kcal/mol)

bond,radicals formed,bond dissociation enthalpy (kcal/mol)
C-S,[CH3] (methyl radical) + [S]c1nnns1,75.5
C-S,C[S] + [c]1nnns1,91.9
C-H,[CH2]Sc1nnns1 + [H] (hydrogen atom),96.7